**Bond dissociation enthalpies (calculated, gas phase, 298.15 K, some bonds left out, machine-learned potential, ±2 kJ/mol)**

CNC(=O)C(N)c1ccccc1:

bond,radicals formed,bond dissociation enthalpy (kJ/mol)
C-N,[CH3] + [NH]C(=O)C(N)c1ccccc1,403
C-N,C[NH] + NC([C]=O)c1ccccc1,415
C-C,CN[C]=O + N[CH]c1ccccc1,295
C-N,CNC(=O)[CH]c1ccccc1 + [NH2],318
C-C,CNC(=O)[CH]N + [c]1ccccc1,361
C-H,[CH2]NC(=O)C(N)c1ccccc1 + [H],390
N-H,C[N]C(=O)C(N)c1ccccc1 + [H],454
C-H,CNC(=O)[C](N)c1ccccc1 + [H],321
N-H,CNC(=O)C([NH])c1ccccc1 + [H],422
C-H,CNC(=O)C(N)c1[c]cccc1 + [H],472
C-H,CNC(=O)C(N)c1c[c]ccc1 + [H],471
C-H,CNC(=O)C(N)c1cc[c]cc1 + [H],472

CNC(=O)C(N)c1cccs1:

bond,radicals formed,bond dissociation enthalpy (kJ/mol)
C-N,[CH3] + [NH]C(=O)C(N)c1cccs1,404
C-N,C[NH] + NC([C]=O)c1cccs1,417
C-C,CN[C]=O + N[CH]c1cccs1,288
C-N,CNC(=O)[CH]c1cccs1 + [NH2],303
C-C,CNC(=O)[CH]N + [c]1cccs1,383
C-H,[CH2]NC(=O)C(N)c1cccs1 + [H],392
N-H,C[N]C(=O)C(N)c1cccs1 + [H],453
C-H,CNC(=O)[C](N)c1cccs1 + [H],311
N-H,CNC(=O)C([NH])c1cccs1 + [H],426
C-H,CNC(=O)C(N)c1[c]ccs1 + [H],482
C-H,CNC(=O)C(N)c1c[c]cs1 + [H],482
C-H,CNC(=O)C(N)c1cc[c]s1 + [H],491

COC(=O)C(N)C(=O)NCC(=O)O:

bond,radicals formed,bond dissociation enthalpy (kJ/mol)
C-O,C[O] + NC([C]=O)C(=O)NCC(=O)O,426
C-C,CO[C]=O + N[CH]C(=O)NCC(=O)O,331
C-N,COC(=O)[CH]C(=O)NCC(=O)O + [NH2],332
C-C,COC(=O)[CH]N + O=[C]NCC(=O)O,291
C-N,COC(=O)C(N)[C]=O + [NH]CC(=O)O,415
C-N,COC(=O)C(N)C([NH])=O + [CH2]C(=O)O,397
C-C,[CH2]NC(=O)C(N)C(=O)OC + O=[C]O,357
C-O,COC(=O)C(N)C(=O)NC[C]=O + [OH],460
C-H,[CH2]OC(=O)C(N)C(=O)NCC(=O)O + [H],422
C-H,COC(=O)[C](N)C(=O)NCC(=O)O + [H],302
N-H,COC(=O)C([NH])C(=O)NCC(=O)O + [H],431
N-H,COC(=O)C(N)C(=O)[N]CC(=O)O + [H],469
C-H,COC(=O)C(N)C(=O)N[CH]C(=O)O + [H],354
O-H,COC(=O)C(N)C(=O)NCC([O])=O + [H],466